Relaxed molecules, calculated positions (Å). Atoms in no particular order

23
C10H12O
H -1.254 3.379 -0.576
C 0.087 -2.581 1.632
H -0.672 -4.439 0.865
C 0.622 1.464 -0.547
H 2.699 1.120 -0.829
H -1.137 1.470 0.607
H 0.712 -0.594 2.154
H -0.288 3.508 0.913
C -0.607 -3.369 0.721
H 1.733 0.969 -2.290
C 0.169 -1.205 1.446
C -0.357 0.876 0.153
H 0.567 -3.037 2.487
H 1.686 -0.317 -1.070
C -1.136 -1.396 -0.559
C -1.220 -2.772 -0.376
H -0.009 4.644 -0.429
C -0.437 -0.595 0.346
H -1.611 -0.934 -1.414
C 1.749 0.757 -1.221
O 0.731 2.806 -0.749
H -1.760 -3.378 -1.090
C -0.268 3.621 -0.172

Bonds of each atom but hydrogen, with their lengths:
C2: C9 1.390, C11 1.391, H13 1.081
C4: C12 1.339, C20 1.491, O21 1.361
C9: C2 1.390, H3 1.082, C16 1.391
C11: C2 1.391, H7 1.081, C18 1.396
C12: C4 1.339, H6 1.080, C18 1.486
C15: C16 1.391, C18 1.396, H19 1.082
C16: C9 1.391, C15 1.391, H22 1.081
C18: C11 1.396, C12 1.486, C15 1.396
C20: C4 1.491, H5 1.090, H10 1.090, H14 1.086
O21: C4 1.361, C23 1.412
C23: H1 1.093, H8 1.091, H17 1.086, O21 1.412

Double bond: C4=C12
Aromatic bonds: C2:C9, C2:C11, C9:C16, C11:C18, C15:C16, C15:C18

SMILES: CO/C(C)=C/c1ccccc1

Atoms in the order of the SMILES: C23, O21, C4, C20, C12, C18, C11, C2, C9, C16, C15


19
C5H8ClF3O2
H -0.053 2.899 -0.631
C -0.953 -0.657 0.838
C 0.403 -0.173 0.342
C -0.128 2.150 0.148
H 0.456 2.450 1.015
H 2.927 -0.450 -0.221
Cl 1.380 0.155 1.917
H 2.104 -0.184 -1.780
H 2.625 -1.823 -1.314
F -1.616 -1.743 -1.175
H -0.797 -1.601 1.354
H -1.174 2.024 0.422
H -1.371 0.051 1.549
C -1.995 -0.883 -0.236
F -3.105 -1.374 0.333
C 2.244 -0.875 -0.954
F -2.344 0.255 -0.851
O 0.407 0.960 -0.420
O 0.993 -1.183 -0.336

Bonds of each atom but hydrogen, with their lengths:
C2: C3 1.523, H11 1.087, H13 1.087, C14 1.513
C3: C2 1.523, Cl7 1.882, O18 1.365, O19 1.352
C4: H1 1.083, H5 1.088, H12 1.089, O18 1.423
Cl7: C3 1.882
F10: C14 1.329
C14: C2 1.513, F10 1.329, F15 1.341, F17 1.340
F15: C14 1.341
C16: H6 1.088, H8 1.086, H9 1.083, O19 1.429
F17: C14 1.340
O18: C3 1.365, C4 1.423
O19: C3 1.352, C16 1.429

SMILES: COC(Cl)(CC(F)(F)F)OC

Atoms in the order of the SMILES: C16, O19, C3, Cl7, C2, C14, F15, F10, F17, O18, C4


15
C4H6N2O3
O -0.976 -2.165 -0.987
C 2.256 -0.035 0.230
H 0.747 2.113 -0.377
O -1.447 -0.290 0.149
N 3.298 0.331 -0.107
H 0.867 -1.552 0.551
C 0.918 -0.468 0.626
H -0.979 2.087 -0.768
N -1.778 -1.587 -0.297
H 0.015 -0.110 -1.304
H 0.742 -0.182 1.662
O -2.852 -1.942 0.087
H -0.453 1.944 0.915
C -0.215 1.677 -0.113
C -0.145 0.175 -0.267

Bonds of each atom but hydrogen, with their lengths:
O1: N9 1.206
C2: N5 1.155, C7 1.461
O4: N9 1.411, C15 1.444
N5: C2 1.155
C7: C2 1.461, H6 1.088, H11 1.089, C15 1.530
N9: O1 1.206, O4 1.411, O12 1.195
O12: N9 1.195
C14: H3 1.089, H8 1.087, H13 1.088, C15 1.511
C15: O4 1.444, C7 1.530, H10 1.087, C14 1.511

Double bond: O1=N9
Triple bond: C2#N5

SMILES: C[C@@H](CC#N)O[N+](=O)[O-]

Atoms in the order of the SMILES: C14, C15, C7, C2, N5, O4, N9, O1, O12


26
C11H12N2O
H 1.072 1.341 2.163
O -4.460 -2.293 0.774
C -3.842 -2.499 -1.531
H -4.370 -1.720 -2.080
C 4.304 2.398 0.033
C -2.235 -0.766 1.370
H 5.094 3.027 0.423
C -0.035 0.229 0.783
N 4.468 1.960 -1.216
C 2.191 1.277 0.313
H 3.135 2.480 1.830
N -2.518 -1.315 0.127
H -0.078 -0.159 -0.229
H 3.638 0.828 -2.717
H -1.897 -1.150 -0.644
C 2.362 0.815 -0.996
C 1.040 0.952 1.151
H -3.008 -0.961 2.097
H -1.056 0.310 2.688
C -1.130 -0.063 1.677
C -3.660 -2.052 -0.104
H -4.450 -3.398 -1.538
H -2.893 -2.691 -2.029
C 3.205 2.089 0.824
C 3.496 1.180 -1.703
H 1.630 0.175 -1.468

Bonds of each atom but hydrogen, with their lengths:
O2: C21 1.212
C3: H4 1.090, C21 1.506, H22 1.085, H23 1.089
C5: H7 1.083, N9 1.334, C24 1.389
C6: N12 1.388, H18 1.079, C20 1.345
C8: H13 1.085, C17 1.347, C20 1.443
N9: C5 1.334, C25 1.338
C10: C16 1.399, C17 1.460, C24 1.396
N12: C6 1.388, H15 1.004, C21 1.379
C16: C10 1.399, C25 1.385, H26 1.081
C17: H1 1.085, C8 1.347, C10 1.460
C20: C6 1.345, C8 1.443, H19 1.080
C21: O2 1.212, C3 1.506, N12 1.379
C24: C5 1.389, C10 1.396, H11 1.082
C25: N9 1.338, H14 1.083, C16 1.385

Double bonds: O2=C21, C6=C20, C8=C17
Aromatic bonds: C5:N9, C5:C24, N9:C25, C10:C16, C10:C24, C16:C25

SMILES: CC(=O)N/C=C\C=C\c1ccncc1

Atoms in the order of the SMILES: C3, C21, O2, N12, C6, C20, C8, C17, C10, C24, C5, N9, C25, C16